Distorted molecules: calculated positions (Å) and forces (eV/Å, ±0.009); atoms in the order of the SMILES, hydrogens last

# CC(=O)C[C@@H]1C[C@H]1/C=C\Cl

Energy above the relaxed shape: 1.55 eV

atom x y z Fx Fy Fz
C1 -0.80 -1.55 -1.43 -2.76 -0.48 2.32
C2 -1.08 -0.27 -2.08 2.64 3.15 3.00
O3 -1.95 -0.02 -2.82 -2.94 -0.26 -2.71
C4 -0.19 1.03 -1.58 -4.00 -1.46 -0.05
C5 -0.27 1.12 -0.07 2.61 0.10 -1.75
C6 0.83 1.83 0.62 2.80 -0.52 -2.42
C7 0.71 0.30 0.77 -0.35 1.37 -0.58
C8 0.22 -0.18 2.06 2.36 -0.44 -3.55
C9 0.56 -1.31 2.55 0.79 -4.43 1.35
Cl10 1.52 -2.64 1.69 -0.97 1.64 0.71
H11 0.22 -1.76 -1.40 1.68 -0.69 -0.09
H12 -1.44 -2.30 -1.92 0.56 -0.07 0.27
H13 -1.14 -1.48 -0.28 0.64 -0.11 -2.52
H14 0.72 0.69 -1.91 2.66 0.23 -0.61
H15 -0.66 1.88 -2.18 1.02 -0.93 0.97
H16 -1.17 1.34 0.35 -2.48 0.04 0.85
H17 0.64 2.49 1.41 -0.19 0.43 0.98
H18 1.71 2.14 -0.07 -1.64 -0.38 1.42
H19 1.46 -0.31 0.22 -0.66 0.41 0.60
H20 -0.27 0.45 2.66 -2.05 2.29 2.05
H21 0.22 -1.69 3.51 0.27 0.10 -0.25

# CO/C=C/COC

Energy above the relaxed shape: 9.23 eV

atom x y z Fx Fy Fz
C1 -2.31 -0.11 -1.66 -1.24 1.34 -4.34
O2 -1.13 0.54 -2.18 -0.54 -3.06 2.98
C3 -0.18 -0.03 -1.29 1.38 16.49 -27.64
C4 -0.02 -0.45 -0.30 1.80 -16.09 30.15
C5 1.31 -1.02 0.91 1.73 5.56 -8.56
O6 1.22 -0.28 1.99 -1.49 -5.66 2.93
C7 1.02 1.00 2.02 6.67 5.75 -0.20
H8 -3.03 0.21 -2.44 -0.30 -0.62 0.88
H9 -2.19 -1.16 -1.64 0.08 -1.17 -0.30
H10 -2.56 0.19 -0.72 -0.57 1.13 2.22
H11 0.77 0.68 -1.85 -1.25 -2.41 1.61
H12 -0.82 -1.13 0.51 1.15 2.38 -2.79
H13 2.17 -0.55 0.16 -1.27 -1.08 1.98
H14 1.41 -2.07 0.75 -0.61 -0.92 1.55
H15 0.29 1.60 1.58 -1.94 -0.18 -1.37
H16 2.16 1.50 1.57 -2.83 -0.78 0.18
H17 1.25 1.43 2.98 -0.77 -0.68 0.73

# COCc1ccc(-c2ccco2)o1

Energy above the relaxed shape: 0.48 eV

atom x y z Fx Fy Fz
C1 1.48 3.34 0.16 -0.60 1.37 0.23
O2 1.83 2.55 -0.89 0.64 -1.72 -1.44
C3 0.76 2.06 -1.68 -1.27 2.69 0.30
C4 -0.20 1.21 -0.95 0.31 -1.10 0.66
C5 -1.45 1.35 -0.46 -0.15 0.09 -0.29
C6 -1.82 0.11 0.17 1.17 0.96 -0.63
C7 -0.73 -0.67 0.04 1.07 -1.32 0.31
C8 -0.41 -2.05 0.48 -2.79 3.12 -0.30
C9 0.65 -2.83 0.30 1.07 -0.87 0.42
C10 0.34 -4.01 1.01 -0.62 -2.85 1.21
C11 -0.93 -3.87 1.53 0.95 0.91 -1.00
O12 -1.44 -2.62 1.20 1.68 -1.09 -0.20
O13 0.28 -0.04 -0.61 -0.45 -0.02 -0.18
H14 0.91 4.22 -0.23 0.20 -0.06 0.39
H15 2.41 3.66 0.61 -0.06 0.18 0.19
H16 0.85 2.86 0.90 -0.13 -0.28 0.23
H17 0.15 2.96 -2.05 0.69 -1.04 0.32
H18 1.15 1.56 -2.53 0.60 -0.48 -0.58
H19 -2.02 2.24 -0.61 -0.38 0.18 0.13
H20 -2.70 -0.09 0.69 -1.08 -0.40 0.51
H21 1.57 -2.57 -0.16 0.20 0.16 -0.30
H22 0.94 -4.98 1.13 -0.94 1.92 -0.32
H23 -1.62 -4.50 2.04 -0.10 -0.35 0.31

# N#Cc1ccc([C@@H](O)CCN)cc1

Energy above the relaxed shape: 0.30 eV

atom x y z Fx Fy Fz
N1 -0.97 -1.64 5.66 0.00 0.01 -0.05
C2 -0.88 -1.38 4.54 -0.01 -0.01 0.04
C3 -0.75 -1.06 3.15 0.01 -0.03 0.03
C4 -0.01 -1.90 2.31 0.02 -0.03 0.01
C5 0.11 -1.58 0.96 0.00 -0.01 0.01
C6 -0.50 -0.44 0.44 0.04 0.02 -0.03
C7 -0.30 -0.09 -1.01 0.03 0.05 -0.14
O8 -1.32 0.81 -1.41 0.00 0.03 -0.01
C9 1.09 0.50 -1.24 0.01 0.63 0.89
C10 1.43 0.84 -2.65 -1.03 -4.28 -2.68
N11 0.53 1.78 -3.25 -0.09 1.06 0.39
C12 -1.24 0.38 1.28 -0.01 0.02 -0.01
C13 -1.37 0.08 2.63 -0.02 0.03 -0.01
H14 0.46 -2.78 2.71 -0.02 0.03 -0.01
H15 0.67 -2.23 0.31 0.00 -0.01 0.00
H16 -0.37 -1.02 -1.59 0.00 -0.01 -0.02
H17 -0.99 1.24 -2.22 -0.02 -0.03 0.03
H18 1.17 1.43 -0.67 -0.08 -0.06 0.40
H19 1.84 -0.19 -0.82 0.02 0.04 -0.10
H20 2.47 1.00 -2.81 0.85 0.60 0.16
H21 1.24 -0.17 -3.27 0.48 1.80 1.18
H22 0.63 1.85 -4.26 0.12 -0.15 0.10
H23 0.78 2.69 -2.88 -0.30 0.33 -0.17
H24 -1.73 1.26 0.87 0.00 -0.02 0.01
H25 -1.95 0.71 3.29 0.01 -0.01 -0.01

# FC/C=C\C=C/Cc1ccccc1

Energy above the relaxed shape: 0.38 eV

atom x y z Fx Fy Fz
F1 -5.24 -0.01 1.15 0.01 0.01 0.00
C2 -4.13 -0.20 1.97 0.00 -0.02 -0.01
C3 -3.18 -1.13 1.29 0.05 0.03 0.00
C4 -1.86 -0.93 1.12 0.06 -0.12 -0.06
C5 -1.11 0.25 1.52 3.19 -4.77 -2.65
C6 0.22 0.42 1.37 0.09 -0.11 -0.06
C7 1.19 -0.55 0.77 0.02 0.02 0.02
C8 1.74 -0.04 -0.54 0.03 0.00 0.00
C9 0.88 0.23 -1.60 -0.01 0.01 -0.01
C10 1.37 0.69 -2.82 0.02 0.00 0.01
C11 2.73 0.89 -2.99 0.00 0.01 -0.02
C12 3.60 0.63 -1.93 -0.01 -0.01 0.02
C13 3.11 0.16 -0.72 0.01 0.01 -0.01
H14 -3.70 0.78 2.17 0.03 0.02 0.01
H15 -4.49 -0.63 2.90 0.00 0.00 0.00
H16 -3.62 -2.05 0.94 -0.01 -0.01 0.00
H17 -1.31 -1.72 0.62 -0.02 -0.01 0.01
H18 -1.60 0.96 1.92 -3.39 4.95 2.76
H19 0.64 1.36 1.69 -0.01 0.00 0.00
H20 0.73 -1.53 0.62 -0.01 0.00 0.00
H21 2.02 -0.70 1.47 0.00 0.00 -0.01
H22 -0.19 0.09 -1.47 0.00 0.00 0.00
H23 0.69 0.90 -3.63 -0.01 0.00 0.00
H24 3.12 1.26 -3.93 -0.01 -0.01 0.01
H25 4.67 0.79 -2.05 0.01 0.01 -0.01
H26 3.79 -0.04 0.10 -0.01 0.00 0.00

# CC#C[SiH2]OCCCl

Energy above the relaxed shape: 1.26 eV

atom x y z Fx Fy Fz
C1 -2.36 -0.53 2.19 -1.29 -1.00 -1.18
C2 -1.37 -0.92 1.16 -7.31 2.94 7.63
C3 -0.58 -1.26 0.42 7.87 -3.55 -7.38
Si4 0.78 -1.79 -0.81 -3.23 1.06 0.20
O5 1.16 -0.48 -1.65 0.91 1.92 0.03
C6 1.71 0.75 -1.02 -1.34 0.02 -6.41
C7 0.65 1.85 -1.12 -0.75 -2.73 3.05
Cl8 1.27 3.28 -0.36 0.10 0.73 0.04
H9 -2.31 0.49 2.41 0.24 1.45 0.04
H10 -3.41 -0.69 1.78 1.22 0.01 0.54
H11 -2.29 -1.02 3.16 0.25 -0.45 -0.40
H12 0.21 -2.74 -1.78 0.19 -0.09 0.12
H13 1.84 -2.25 -0.06 1.65 -0.89 1.07
H14 2.59 1.03 -1.63 -0.45 -0.08 0.11
H15 2.05 0.56 -0.13 1.30 -0.90 5.10
H16 0.31 1.95 -2.08 -0.29 0.73 -2.07
H17 -0.23 1.44 -0.53 0.92 0.83 -0.49